**Electron affinities of radicals (computed, isolated molecules, 298.15 K, ±1.9 kJ/mol)**

radical,anion,electron affinity (kJ/mol)
[NH]CCOC(=O)CN,[NH-]CCOC(=O)CN,108
C=CC(=O)CC[NH],C=CC(=O)CC[NH-],113
N[CH]C(=O)OCCN,N[CH-]C(=O)OCCN,115
[NH]CC(=O)OCCN,[NH-]CC(=O)OCCN,138
C=CC(=O)[CH]CN,C=CC(=O)[CH-]CN,207
[CH2]C(=O)C=NN,[CH2-]C(=O)C=NN,215
COC[CH]S(N)(=O)=O,COC[CH-]S(N)(=O)=O,222
O=C(Cl)[CH]C(F)F,O=C(Cl)[CH-]C(F)F,320
COCCS([NH])(=O)=O,COCCS([NH-])(=O)=O,321